Computed acidities (isolated molecules, 298.15 K, from a machine-learned potential, ±0.5 kcal/mol):

C#Cc1oc(C(=O)O)cc1S(C)(=O)=O

| ion formed | atom | deprotonation enthalpy (kcal/mol) |
| --- | --- | --- |
| C#Cc1oc(C(=O)[O-])cc1S(C)(=O)=O | O | 327.3 |
| [C-]#Cc1oc(C(=O)O)cc1S(C)(=O)=O | C | 346.1 |
| C#Cc1oc(C(=O)O)cc1S([CH2-])(=O)=O | C | 354.4 |

C=CC1CC(=O)OC1=O

| ion formed | atom | deprotonation enthalpy (kcal/mol) |
| --- | --- | --- |
| C=C[C-]1CC(=O)OC1=O | C | 334.1 |
| C=CC1[CH-]C(=O)OC1=O | C | 347.2 |